Computed reaction enthalpies from bond strengths (gas phase, 298.15 K, bond dissociation enthalpies in kJ/mol, ±3 kJ/mol)

CC(=O)Nc1ccncc1OC(C)=O + Br (hydrogen bromide) -> CC(=O)Br + CC(=O)Nc1ccncc1O
Broken: C-O in CC(=O)Nc1ccncc1OC(C)=O 287.7, Br-H in Br (hydrogen bromide) 364.7
Formed: C-Br in CC(=O)Br 290.0, O-H in CC(=O)Nc1ccncc1O 347.3
ΔH = 652.4 - 637.3 = 15.1 kJ/mol

CC(=O)Nc1ccncc1S(C)(=O)=O + CCl (chloromethane) -> CNc1ccncc1S(C)(=O)=O + CC(=O)Cl (acetyl chloride)
Broken: N-C in CC(=O)Nc1ccncc1S(C)(=O)=O 381.4, C-Cl in CCl (chloromethane) 349.7
Formed: N-C in CNc1ccncc1S(C)(=O)=O 349.0, C-Cl in CC(=O)Cl (acetyl chloride) 352.4
ΔH = 731.1 - 701.4 = 29.7 kJ/mol